# Electron affinities of radicals, calculated (isolated molecules, 298.15 K, machine-learned potential, ±2 kJ/mol)

| radical | anion | electron affinity (kJ/mol) |
| --- | --- | --- |
| O=Cc1cccc(C(=O)O[CH]C(=O)O)c1 | O=Cc1cccc(C(=O)O[CH-]C(=O)O)c1 | 210 |
| [O]C(=O)COC(=O)c1cccc(C=O)c1 | O=Cc1cccc(C(=O)OCC(=O)[O-])c1 | 388 |
| CN(CCl)C(=O)[CH]CN | CN(CCl)C(=O)[CH-]CN | 209 |
| CN(CCl)C(=O)CC[NH] | CN(CCl)C(=O)CC[NH-] | 144 |
| [CH2]C(=O)NCC(Cl)CCC(C)(C)C | [CH2-]C(=O)NCC(Cl)CCC(C)(C)C | 173 |
| CC(=O)[N]CC(Cl)CCC(C)(C)C | CC(=O)[N-]CC(Cl)CCC(C)(C)C | 291 |
| [C]#CCOP(=O)(O)OC | [C-]#CCOP(=O)(O)OC | 386 |
| C#CCOP([O])(=O)OC | C#CCOP(=O)([O-])OC | 430 |
| [O]C(=O)C1C=C([SiH3])C1 | O=C([O-])C1C=C([SiH3])C1 | 346 |
| O=C(O)[C]1C=C([SiH3])C1 | O=C(O)[C-]1C=C([SiH3])C1 | 188 |
| [CH2]C(=O)c1nccnn1 | [CH2-]C(=O)c1nccnn1 | 215 |